# Computed enthalpies of isomers (gas phase, 298.15 K)

## C4H8N2O3S (±0.8 kJ/mol)

{"isomer": "N[C@@H]([C@@H]1COSC1)[N+](=O)[O-]", "relative_enthalpy_kj_per_mol": 0.0}
{"isomer": "N[C@@H]([C@H]1COSC1)[N+](=O)[O-]", "relative_enthalpy_kj_per_mol": 1.7}

## C7H12O (±0.8 kJ/mol)

{"isomer": "C=C/C=C/CCOC", "relative_enthalpy_kj_per_mol": 0.0}
{"isomer": "C=C/C=C\\CCOC", "relative_enthalpy_kj_per_mol": 5.8}

## C7H10O2S (±1.9 kJ/mol)

{"isomer": "C[C@@H](O)[C@H](O)c1cccs1", "relative_enthalpy_kj_per_mol": 0.0}
{"isomer": "C=CC(=O)/C=C/[C@@H](O)SC", "relative_enthalpy_kj_per_mol": 113.9}
{"isomer": "C=CCC(=O)/C=C/[C@@H](O)S", "relative_enthalpy_kj_per_mol": 114.2}
{"isomer": "CC#CCC(=O)[C@@H](O)SC", "relative_enthalpy_kj_per_mol": 152.3}

## C11H12O3 (±3 kJ/mol)

{"isomer": "O=C(O)CC/C(O)=C/c1ccccc1", "relative_enthalpy_kj_per_mol": 0.0}
{"isomer": "O=C(/C=C/Cc1ccccc1)OCO", "relative_enthalpy_kj_per_mol": 54.0}
{"isomer": "CO/C=C/C(=O)OCc1ccccc1", "relative_enthalpy_kj_per_mol": 104.0}
{"isomer": "COC(=O)C/C=C\\Oc1ccccc1", "relative_enthalpy_kj_per_mol": 111.7}
{"isomer": "C=CC(=O)OCc1ccc(OC)cc1", "relative_enthalpy_kj_per_mol": 117.2}
{"isomer": "COc1ccc(/C=C(\\O)CC=O)cc1", "relative_enthalpy_kj_per_mol": 145.8}
{"isomer": "CC(=O)C/C=C/C(=O)Cc1ccco1", "relative_enthalpy_kj_per_mol": 163.0}
{"isomer": "C=C(C)COC(=O)/C=C/c1ccco1", "relative_enthalpy_kj_per_mol": 163.7}
{"isomer": "C=CC/C=C/C(=O)OCc1ccco1", "relative_enthalpy_kj_per_mol": 197.4}
{"isomer": "O/C(=C\\[C@@H]1CO1)COc1ccccc1", "relative_enthalpy_kj_per_mol": 237.7}
{"isomer": "O/C(=C\\Oc1ccccc1)C[C@@H]1CO1", "relative_enthalpy_kj_per_mol": 244.4}
{"isomer": "O=C(/C=C/CCc1ccccc1)OO", "relative_enthalpy_kj_per_mol": 282.1}